## Bond strengths, computed (isolated molecules, 298.15 K, from a machine-learned potential, ±0.02 eV)

### O=C1CC(C2CC2)CN1CO

| bond | radicals formed | bond dissociation enthalpy (eV) |
| --- | --- | --- |
| C-C | O=C1C[CH]CN1CO + [CH]1CC1 | 4.222 |
| C-N | O=C1CC(C2CC2)C[N]1 + [CH2]O | 4.174 |
| C-O | [CH2]N1CC(C2CC2)CC1=O + hydroxyl radical, [OH] | 3.955 |
| C-H | O=C1[CH]C(C2CC2)CN1CO + hydrogen atom, [H] | 4.129 |
| C-H | O=C1C[C](C2CC2)CN1CO + hydrogen atom, [H] | 4.123 |
| C-H | O=C1CC([C]2CC2)CN1CO + hydrogen atom, [H] | 4.631 |
| C-H | O=C1CC(C2[CH]C2)CN1CO + hydrogen atom, [H] | 4.728 |
| C-H | O=C1CC(C2CC2)[CH]N1CO + hydrogen atom, [H] | 4.064 |
| C-H | O=C1CC(C2CC2)CN1[CH]O + hydrogen atom, [H] | 3.955 |
| O-H | [O]CN1CC(C2CC2)CC1=O + hydrogen atom, [H] | 4.632 |

### O=C1CC(C2CC2)CN1Cc1ccccc1

| bond | radicals formed | bond dissociation enthalpy (eV) |
| --- | --- | --- |
| C-C | O=C1C[CH]CN1Cc1ccccc1 + [CH]1CC1 | 4.215 |
| C-N | O=C1CC(C2CC2)C[N]1 + benzyl radical, [CH2]c1ccccc1 | 3.625 |
| C-C | [CH2]N1CC(C2CC2)CC1=O + phenyl radical, [c]1ccccc1 | 4.172 |
| C-H | O=C1[CH]C(C2CC2)CN1Cc1ccccc1 + hydrogen atom, [H] | 4.137 |
| C-H | O=C1C[C](C2CC2)CN1Cc1ccccc1 + hydrogen atom, [H] | 4.115 |
| C-H | O=C1CC([C]2CC2)CN1Cc1ccccc1 + hydrogen atom, [H] | 4.625 |
| C-H | O=C1CC(C2[CH]C2)CN1Cc1ccccc1 + hydrogen atom, [H] | 4.727 |
| C-H | O=C1CC(C2CC2)[CH]N1Cc1ccccc1 + hydrogen atom, [H] | 4.049 |
| C-H | O=C1CC(C2CC2)CN1[CH]c1ccccc1 + hydrogen atom, [H] | 3.713 |
| C-H | O=C1CC(C2CC2)CN1Cc1[c]cccc1 + hydrogen atom, [H] | 4.881 |
| C-H | O=C1CC(C2CC2)CN1Cc1c[c]ccc1 + hydrogen atom, [H] | 4.879 |
| C-H | O=C1CC(C2CC2)CN1Cc1cc[c]cc1 + hydrogen atom, [H] | 4.890 |

### O=C1CC(C2CC2)CN1F

| bond | radicals formed | bond dissociation enthalpy (eV) |
| --- | --- | --- |
| C-C | O=C1C[CH]CN1F + [CH]1CC1 | 4.270 |
| F-N | O=C1CC(C2CC2)C[N]1 + fluorine atom, [F] | 3.059 |
| C-H | O=C1[CH]C(C2CC2)CN1F + hydrogen atom, [H] | 4.115 |
| C-H | O=C1C[C](C2CC2)CN1F + hydrogen atom, [H] | 4.156 |
| C-H | O=C1CC([C]2CC2)CN1F + hydrogen atom, [H] | 4.645 |
| C-H | O=C1CC(C2[CH]C2)CN1F + hydrogen atom, [H] | 4.731 |
| C-H | O=C1CC(C2CC2)[CH]N1F + hydrogen atom, [H] | 4.161 |

### O=C1CC(C2CC2)CN1[N+](=O)[O-]

| bond | radicals formed | bond dissociation enthalpy (eV) |
| --- | --- | --- |
| C-C | O=C1C[CH]CN1[N+](=O)[O-] + [CH]1CC1 | 4.259 |
| C-H | O=C1[CH]C(C2CC2)CN1[N+](=O)[O-] + hydrogen atom, [H] | 4.116 |
| C-H | O=C1C[C](C2CC2)CN1[N+](=O)[O-] + hydrogen atom, [H] | 4.145 |
| C-H | O=C1CC([C]2CC2)CN1[N+](=O)[O-] + hydrogen atom, [H] | 4.646 |
| C-H | O=C1CC(C2[CH]C2)CN1[N+](=O)[O-] + hydrogen atom, [H] | 4.736 |
| C-H | O=C1CC(C2CC2)[CH]N1[N+](=O)[O-] + hydrogen atom, [H] | 4.155 |
| N-N | O=C1CC(C2CC2)C[N]1 + O=[N+][O-] | 2.035 |

### O=C1CC(C2CC2)CN1c1ccccc1

| bond | radicals formed | bond dissociation enthalpy (eV) |
| --- | --- | --- |
| C-C | O=C1C[CH]CN1c1ccccc1 + [CH]1CC1 | 4.225 |
| C-N | O=C1CC(C2CC2)C[N]1 + phenyl radical, [c]1ccccc1 | 4.721 |
| C-H | O=C1[CH]C(C2CC2)CN1c1ccccc1 + hydrogen atom, [H] | 4.114 |
| C-H | O=C1C[C](C2CC2)CN1c1ccccc1 + hydrogen atom, [H] | 4.119 |
| C-H | O=C1CC([C]2CC2)CN1c1ccccc1 + hydrogen atom, [H] | 4.630 |
| C-H | O=C1CC(C2[CH]C2)CN1c1ccccc1 + hydrogen atom, [H] | 4.729 |
| C-H | O=C1CC(C2CC2)[CH]N1c1ccccc1 + hydrogen atom, [H] | 4.054 |
| C-H | O=C1CC(C2CC2)CN1c1[c]cccc1 + hydrogen atom, [H] | 4.858 |
| C-H | O=C1CC(C2CC2)CN1c1c[c]ccc1 + hydrogen atom, [H] | 4.880 |
| C-H | O=C1CC(C2CC2)CN1c1cc[c]cc1 + hydrogen atom, [H] | 4.915 |

### O=C1CC(CO)CN1C(F)(F)F

| bond | radicals formed | bond dissociation enthalpy (eV) |
| --- | --- | --- |
| C-C | O=C1C[CH]CN1C(F)(F)F + [CH2]O | 3.719 |
| C-O | [CH2]C1CC(=O)N(C(F)(F)F)C1 + hydroxyl radical, [OH] | 4.114 |
| C-N | O=C1CC(CO)C[N]1 + F[C](F)F | 4.406 |
| C-F | O=C1CC(CO)CN1[C](F)F + fluorine atom, [F] | 5.422 |
| C-H | O=C1[CH]C(CO)CN1C(F)(F)F + hydrogen atom, [H] | 4.142 |
| C-H | O=C1C[C](CO)CN1C(F)(F)F + hydrogen atom, [H] | 4.279 |
| C-H | O=C1CC([CH]O)CN1C(F)(F)F + hydrogen atom, [H] | 4.133 |
| O-H | [O]CC1CC(=O)N(C(F)(F)F)C1 + hydrogen atom, [H] | 4.585 |
| C-H | O=C1CC(CO)[CH]N1C(F)(F)F + hydrogen atom, [H] | 4.158 |

### O=C1CC(CO)CN1C1CC1

| bond | radicals formed | bond dissociation enthalpy (eV) |
| --- | --- | --- |
| C-C | O=C1C[CH]CN1C1CC1 + [CH2]O | 3.711 |
| C-O | [CH2]C1CC(=O)N(C2CC2)C1 + hydroxyl radical, [OH] | 4.111 |
| C-N | O=C1CC(CO)C[N]1 + [CH]1CC1 | 4.465 |
| C-H | O=C1[CH]C(CO)CN1C1CC1 + hydrogen atom, [H] | 4.158 |
| C-H | O=C1C[C](CO)CN1C1CC1 + hydrogen atom, [H] | 4.263 |
| C-H | O=C1CC([CH]O)CN1C1CC1 + hydrogen atom, [H] | 4.141 |
| O-H | [O]CC1CC(=O)N(C2CC2)C1 + hydrogen atom, [H] | 4.552 |
| C-H | O=C1CC(CO)[CH]N1C1CC1 + hydrogen atom, [H] | 4.052 |
| C-H | O=C1CC(CO)CN1[C]1CC1 + hydrogen atom, [H] | 4.393 |
| C-H | O=C1CC(CO)CN1C1[CH]C1 + hydrogen atom, [H] | 4.756 |

### O=C1CC(CO)CN1Cc1ccccc1

| bond | radicals formed | bond dissociation enthalpy (eV) |
| --- | --- | --- |
| C-C | O=C1C[CH]CN1Cc1ccccc1 + [CH2]O | 3.708 |
| C-O | [CH2]C1CC(=O)N(Cc2ccccc2)C1 + hydroxyl radical, [OH] | 4.115 |
| C-N | O=C1CC(CO)C[N]1 + benzyl radical, [CH2]c1ccccc1 | 3.632 |
| C-C | [CH2]N1CC(CO)CC1=O + phenyl radical, [c]1ccccc1 | 4.172 |
| C-H | O=C1[CH]C(CO)CN1Cc1ccccc1 + hydrogen atom, [H] | 4.152 |
| C-H | O=C1C[C](CO)CN1Cc1ccccc1 + hydrogen atom, [H] | 4.244 |
| C-H | O=C1CC([CH]O)CN1Cc1ccccc1 + hydrogen atom, [H] | 4.148 |
| O-H | [O]CC1CC(=O)N(Cc2ccccc2)C1 + hydrogen atom, [H] | 4.560 |
| C-H | O=C1CC(CO)[CH]N1Cc1ccccc1 + hydrogen atom, [H] | 3.971 |
| C-H | O=C1CC(CO)CN1[CH]c1ccccc1 + hydrogen atom, [H] | 3.743 |
| C-H | O=C1CC(CO)CN1Cc1[c]cccc1 + hydrogen atom, [H] | 4.886 |
| C-H | O=C1CC(CO)CN1Cc1c[c]ccc1 + hydrogen atom, [H] | 4.880 |
| C-H | O=C1CC(CO)CN1Cc1cc[c]cc1 + hydrogen atom, [H] | 4.892 |